Calculated reaction enthalpies from bond strengths (isolated molecules, 298.15 K, bond dissociation enthalpies in kJ/mol, ±1.9 kJ/mol):

FC(F)(F)ON1CC1 + Br -> BrN1CC1 + OC(F)(F)F
Broken: N-O in FC(F)(F)ON1CC1 261.6, Br-H in Br 364.7
Formed: N-Br in BrN1CC1 191.2, O-H in OC(F)(F)F 500.1
ΔH = 626.3 - 691.3 = -65.0 kJ/mol

FCN1CC1 + CCl -> C + FCN1CC1Cl
Broken: H-C in FCN1CC1 442.0, C-Cl in CCl 349.7
Formed: H-C in C 438.0, C-Cl in FCN1CC1Cl 374.8
ΔH = 791.7 - 812.8 = -21.1 kJ/mol